## Isomers, computed (gas phase, 298.15 K)

### C6H8O4 (±0.009 eV)

isomer: enthalpy above the lowest of these (eV)
- O=C[C@H](/C=C\CO)C(=O)O: 0.000
- O=C[C@H](/C=C/CO)C(=O)O: 0.043

### C14H11ClO (±0.011 eV)

- Clc1ccc(/C=C\Oc2ccccc2)cc1: 0.000
- Clc1ccc(/C=C/Oc2ccccc2)cc1: 0.030

### C13H23NO3S (±0.012 eV)

- N[C@H]1CCO[C@H]1SCC(=O)[C@H]1CC[C@H](CCO)C1: 0.000
- N[C@H]1CCO[C@@H]1SCC(=O)[C@H]1CC[C@@H](CCO)C1: 0.113
- N[C@H]1CCO[C@H]1SCC(=O)[C@@H]1CC[C@@H](CCO)C1: 0.153
- N[C@H]1CCO[C@H]1SCC(=O)[C@@H]1CC[C@H](CCO)C1: 0.186

### C12H17Cl2N5OS (±0.013 eV)

- CC(C)[C@]1(Cl)[C@H](/C(Cl)=C(\O)c2nn[nH]n2)C[C@H]2SCN[C@H]21: 0.000
- CC(C)[C@]1(Cl)[C@@H](/C(Cl)=C(/O)c2nn[nH]n2)C[C@H]2SCN[C@H]21: 0.018
- CC(C)[C@]1(Cl)[C@H](/C(Cl)=C(\O)c2nn[nH]n2)C[C@@H]2SCN[C@H]21: 0.285
- CC(C)[C@]1(Cl)[C@H](/C(Cl)=C(\O)c2nn[nH]n2)C[C@H]2SCN[C@@H]21: 0.636

### C8H14O4 (±0.02 eV)

- CC(C)(C)CC(=O)OC(=O)CO: 0.000
- CCCC(=O)OC(=O)CCOC: 0.510
- COCCC(=O)/C=C(\O)CCO: 1.151
- C=C(C)CC(OC)(OC)C(=O)O: 1.247
- C=CCC(OC)(OC)OC(C)=O: 1.313
- C=CCCC(OC)(OC)C(=O)O: 1.398
- COCCC(=O)C(=O)CCCO: 1.442
- COCCOC(=O)/C=C/CCO: 1.554
- COC(CC1CC1)(OC)C(=O)O: 1.679
- COC/C=C/C(=O)OCCOC: 2.008
- COC(CC(C)=O)(OC)[C@H]1CO1: 2.547
- COC(C[C@H]1CO1)(OC)C(C)=O: 2.585

### C13H13F2N3O2 (±0.04 eV)

- CC(=O)Nc1ccc(Cc2noc(C)n2)cc1C(F)F: 0.000
- COC(=O)C(F)(F)c1ccc(NCn2cccn2)cc1: 0.579
- COC(=O)c1c(C(C)C)cnc2nnc(C(F)F)cc12: 0.794

### C17H27N3S (±0.013 eV)

- N/C=C\n1cc2c(c1)C[C@H](NCCSC1CCCC1)CC2: 0.000
- N/C=C/n1cc2c(c1)C[C@H](NCCSC1CCCC1)CC2: 0.085

### C4H8O2S2 (±0.008 eV)

- C[S@](=O)[C@H](O)/C=C/S: 0.000
- C[S@](=O)[C@H](O)/C=C\S: 0.010
- C[S@](=O)[C@@H](O)/C=C/S: 0.038
- C[S@](=O)[C@@H](O)/C=C\S: 0.040